**Conformers, calculated (gas phase, atoms numbered as in the SMILES, hydrogens last, ±0.1 kcal/mol)**

O=C(O[C@H]1CCC[C@H]2CCCN[C@@H]21)C1CCCC1:

conformer: shape | energy above the lowest (kcal/mol)
1: O1-C2-O3-C4 -3°; C2-O3-C4-C5 84°; O1-C2-C14-C15 90°; O3 on C4 equatorial; C9 on C8 equatorial; N12 on C13 equatorial; C7 on C8 equatorial; C4 on C13 equatorial | 0.00
2: O1-C2-O3-C4 2°; C2-O3-C4-C5 -65°; O1-C2-C14-C15 22°; O3 on C4 equatorial; C9 on C8 equatorial; N12 on C13 equatorial; C7 on C8 equatorial; C4 on C13 equatorial | 2.30
3: O1-C2-O3-C4 1°; C2-O3-C4-C5 165°; O1-C2-C14-C15 38° | 5.45
4: O1-C2-O3-C4 -2°; C2-O3-C4-C5 82°; O1-C2-C14-C15 -12° | 6.12
5: O1-C2-O3-C4 1°; C2-O3-C4-C5 80°; O1-C2-C14-C15 -108° | 6.92

O=C(O[C@H]1CCC[C@@H]2CCCN[C@H]21)C1CCCC1:

1: O1-C2-O3-C4 -3°; C2-O3-C4-C5 81°; O1-C2-C14-C15 -50°; O3 on C4 axial; C9 on C8 equatorial; N12 on C13 equatorial; C7 on C8 equatorial; C4 on C13 equatorial | 0.00
2: O1-C2-O3-C4 3°; C2-O3-C4-C5 79°; O1-C2-C14-C15 15° | 4.89
3: O1-C2-O3-C4 -8°; C2-O3-C4-C5 149°; O1-C2-C14-C15 -25° | 5.11
4: O1-C2-O3-C4 -7°; C2-O3-C4-C5 149°; O1-C2-C14-C15 -11° | 5.20
5: O1-C2-O3-C4 -6°; C2-O3-C4-C5 147°; O1-C2-C14-C15 -109° | 6.23

O=C(O[C@H]1CCC[C@@H]2CCCN[C@@H]21)C1CCCC1:

1: O1-C2-O3-C4 -2°; C2-O3-C4-C5 155°; O1-C2-C14-C15 90°; O3 on C4 axial; C9 on C8 equatorial; N12 on C13 axial; C7 on C8 axial; C4 on C13 equatorial | 0.00
2: O1-C2-O3-C4 0°; C2-O3-C4-C5 154°; O1-C2-C14-C15 37°; O3 on C4 axial; C9 on C8 equatorial; N12 on C13 axial; C7 on C8 axial; C4 on C13 equatorial | 0.35
3: O1-C2-O3-C4 -3°; C2-O3-C4-C5 154°; O1-C2-C14-C15 -132°; O3 on C4 axial; C9 on C8 equatorial; N12 on C13 axial; C7 on C8 axial; C4 on C13 equatorial | 0.75
4: O1-C2-O3-C4 -6°; C2-O3-C4-C5 142°; O1-C2-C14-C15 -13°; hydrogen bond N12-H···O1 2.25 Å | 6.14
5: O1-C2-O3-C4 2°; C2-O3-C4-C5 154°; O1-C2-C14-C15 -102° | 6.39

O=C(O[C@H]1CCC[C@H]2CCS[C@H]21)c1ccc2cncnc2c1:

1: O1-C2-O3-C4 -2°; C2-O3-C4-C5 157°; O1-C2-C13-C14 -3°; O3 on C4 equatorial; C9 on C8 equatorial; S11 on C12 axial | 0.00
2: O1-C2-O3-C4 -5°; C2-O3-C4-C5 158°; O1-C2-C13-C14 -6°; O3 on C4 equatorial; C9 on C8 equatorial; S11 on C12 axial | 0.03
3: O1-C2-O3-C4 2°; C2-O3-C4-C5 83°; O1-C2-C13-C14 4°; O3 on C4 equatorial; C9 on C8 equatorial; S11 on C12 axial | 0.19
4: O1-C2-O3-C4 2°; C2-O3-C4-C5 82°; O1-C2-C13-C14 180°; O3 on C4 equatorial; C9 on C8 equatorial; S11 on C12 axial | 0.26
5: O1-C2-O3-C4 -2°; C2-O3-C4-C5 155°; O1-C2-C13-C14 171°; O3 on C4 equatorial; C9 on C8 equatorial; S11 on C12 axial | 0.30

O=C(O[C@H]1CCC[C@@H]2CCS[C@H]21)c1ccc2cncnc2c1:

1: O1-C2-O3-C4 -7°; C2-O3-C4-C5 142°; O1-C2-C13-C14 2°; O3 on C4 axial; C9 on C8 equatorial; S11 on C12 equatorial | 0.00
2: O1-C2-O3-C4 -2°; C2-O3-C4-C5 91°; O1-C2-C13-C14 2°; O3 on C4 axial; C9 on C8 equatorial; S11 on C12 equatorial | 0.10
3: O1-C2-O3-C4 -2°; C2-O3-C4-C5 85°; O1-C2-C13-C14 177°; O3 on C4 axial; C9 on C8 equatorial; S11 on C12 equatorial | 0.64
4: O1-C2-O3-C4 -7°; C2-O3-C4-C5 139°; O1-C2-C13-C14 -179°; O3 on C4 axial; C9 on C8 equatorial; S11 on C12 equatorial | 0.80

O=C(OC1CCCCC1)[C@]12CCCC[C@H]1CC2:

1: O1-C2-O3-C4 2°; C2-O3-C4-C5 80°; O1-C2-C10-C11 -127°; O3 on C4 equatorial; C2 on C10 axial; C17 on C10 axial; C16 on C15 axial | 0.00
2: O1-C2-O3-C4 0°; C2-O3-C4-C5 -65°; O1-C2-C10-C11 -118°; O3 on C4 equatorial; C2 on C10 axial; C17 on C10 axial; C16 on C15 axial | 2.68
3: O1-C2-O3-C4 1°; C2-O3-C4-C5 -81°; O1-C2-C10-C11 -108° | 2.71
4: O1-C2-O3-C4 -3°; C2-O3-C4-C5 155°; O1-C2-C10-C11 94° | 2.96
5: O1-C2-O3-C4 2°; C2-O3-C4-C5 -157°; O1-C2-C10-C11 9° | 3.40